Conformers, computed (gas phase, atoms numbered as in the SMILES, hydrogens last, ±0.4 kJ/mol):

C=C(/C=C/[C@@H]1CO1)c1ccco1:

{"conformer": "1", "shape": "C1-C2-C3-C4 41°; C3-C4-C5-C6 -152°; C1-C2-C8-C9 -173°", "relative_energy_kj_per_mol": 0.0}
{"conformer": "2", "shape": "C1-C2-C3-C4 162°; C3-C4-C5-C6 68°; C1-C2-C8-C9 153°", "relative_energy_kj_per_mol": 1.1}
{"conformer": "3", "shape": "C1-C2-C3-C4 39°; C3-C4-C5-C6 68°; C1-C2-C8-C9 -174°", "relative_energy_kj_per_mol": 1.2}
{"conformer": "4", "shape": "C1-C2-C3-C4 -38°; C3-C4-C5-C6 71°; C1-C2-C8-C9 177°", "relative_energy_kj_per_mol": 2.0}
{"conformer": "5", "shape": "C1-C2-C3-C4 172°; C3-C4-C5-C6 70°; C1-C2-C8-C9 -37°", "relative_energy_kj_per_mol": 3.5}

COC(=O)[C@@H]1CCC(=O)[C@H](N(C)C)C1:

{"conformer": "1", "shape": "C1-O2-C3-O4 1°; O2-C3-C5-C6 -158°; C8-C10-N11-C12 68°", "relative_energy_kj_per_mol": 0.0}
{"conformer": "2", "shape": "C1-O2-C3-O4 -1°; O2-C3-C5-C6 -77°; C8-C10-N11-C12 65°", "relative_energy_kj_per_mol": 0.0}
{"conformer": "3", "shape": "C1-O2-C3-O4 0°; O2-C3-C5-C6 73°; C8-C10-N11-C12 66°", "relative_energy_kj_per_mol": 2.5}
{"conformer": "4", "shape": "C1-O2-C3-O4 0°; O2-C3-C5-C6 -67°; C8-C10-N11-C12 -72°", "relative_energy_kj_per_mol": 4.8}